Bond dissociation enthalpies of CCCNC(=O)c1cccc([N+](=O)[O-])c1, calculated (gas phase, 298.15 K, ±0.03 eV):

{"bond": "C-N", "radicals_formed": "CCCNC(=O)c1c[c]ccc1 + O=[N+][O-]", "bond_dissociation_enthalpy_ev": 3.182}
{"bond": "C-C", "radicals_formed": "[CH2]C + [CH2]NC(=O)c1cccc([N+](=O)[O-])c1", "bond_dissociation_enthalpy_ev": 3.590}
{"bond": "C-C", "radicals_formed": "[CH3] + [CH2]CNC(=O)c1cccc([N+](=O)[O-])c1", "bond_dissociation_enthalpy_ev": 3.923}
{"bond": "C-H", "radicals_formed": "CC[CH]NC(=O)c1cccc([N+](=O)[O-])c1 + [H]", "bond_dissociation_enthalpy_ev": 4.032}
{"bond": "C-N", "radicals_formed": "[CH2]CC + [NH]C(=O)c1cccc([N+](=O)[O-])c1", "bond_dissociation_enthalpy_ev": 4.159}
{"bond": "C-N", "radicals_formed": "CCC[NH] + O=[C]c1cccc([N+](=O)[O-])c1", "bond_dissociation_enthalpy_ev": 4.248}
{"bond": "C-H", "radicals_formed": "C[CH]CNC(=O)c1cccc([N+](=O)[O-])c1 + [H]", "bond_dissociation_enthalpy_ev": 4.310}
{"bond": "C-H", "radicals_formed": "[CH2]CCNC(=O)c1cccc([N+](=O)[O-])c1 + [H]", "bond_dissociation_enthalpy_ev": 4.396}
{"bond": "C-C", "radicals_formed": "CCCN[C]=O + O=[N+]([O-])c1c[c]ccc1", "bond_dissociation_enthalpy_ev": 4.400}
{"bond": "N-H", "radicals_formed": "CCC[N]C(=O)c1cccc([N+](=O)[O-])c1 + [H]", "bond_dissociation_enthalpy_ev": 4.623}
{"bond": "C-H", "radicals_formed": "CCCNC(=O)c1[c]ccc([N+](=O)[O-])c1 + [H]", "bond_dissociation_enthalpy_ev": 4.866}
{"bond": "C-H", "radicals_formed": "CCCNC(=O)c1[c]c([N+](=O)[O-])ccc1 + [H]", "bond_dissociation_enthalpy_ev": 4.914}
{"bond": "C-H", "radicals_formed": "CCCNC(=O)c1c[c]cc([N+](=O)[O-])c1 + [H]", "bond_dissociation_enthalpy_ev": 4.926}
{"bond": "C-H", "radicals_formed": "CCCNC(=O)c1cc[c]c([N+](=O)[O-])c1 + [H]", "bond_dissociation_enthalpy_ev": 5.020}